Conformers of COC(=O)[C@@H](Br)CCC#N, calculated (isolated molecules, atoms numbered as in the SMILES, hydrogens last, ±0.4 kJ/mol)

conformer,shape,relative energy (kJ/mol)
1,C1-O2-C3-O4 3°; O2-C3-C5-Br6 78°; C3-C5-C7-C8 65°; C5-C7-C8-C9 59°,0.0
2,C1-O2-C3-O4 3°; O2-C3-C5-Br6 79°; C3-C5-C7-C8 177°; C5-C7-C8-C9 -59°,0.2
3,C1-O2-C3-O4 3°; O2-C3-C5-Br6 74°; C3-C5-C7-C8 -66°; C5-C7-C8-C9 -179°,4.6
4,C1-O2-C3-O4 3°; O2-C3-C5-Br6 83°; C3-C5-C7-C8 178°; C5-C7-C8-C9 -177°,5.1
5,C1-O2-C3-O4 -3°; O2-C3-C5-Br6 -82°; C3-C5-C7-C8 176°; C5-C7-C8-C9 -59°,5.1